**Computed proton affinities of COCS(=O)(=O)NCCc1ccccc1 (isolated molecules, 298.15 K, machine-learned potential, ±3 kJ/mol)**

ion formed: atom; proton affinity (kJ/mol)
COCS(=O)(=[OH+])NCCc1ccccc1: O; 841.1
C[OH+]CS(=O)(=O)NCCc1ccccc1: O; 828.2